Relaxed molecules: calculated positions (nm); atoms in the order of the SMILES, hydrogens last

C=CCC[C@@H](C=C)SC:

atom x y z
C1 -0.1434 -0.1956 0.1788
C2 -0.0867 -0.2264 0.0621
C3 -0.1275 -0.1680 -0.0695
C4 -0.0153 -0.0861 -0.1338
C5 0.0319 0.0320 -0.0491
C6 0.1503 0.0995 -0.1100
C7 0.2647 0.1222 -0.0452
S8 -0.1052 0.1509 -0.0322
C9 -0.0354 0.2571 0.0951
H10 -0.1097 -0.2399 0.2714
H11 -0.2252 -0.1249 0.1836
H12 -0.0040 -0.2968 0.0605
H13 -0.2159 -0.1059 -0.0556
H14 -0.1544 -0.2485 -0.1382
H15 0.0713 -0.1503 -0.1515
H16 -0.0479 -0.0493 -0.2314
H17 0.0567 -0.0030 0.0514
H18 0.1386 0.1320 -0.2128
H19 0.2777 0.0911 0.0577
H20 0.3478 0.1716 -0.0933
H21 0.0590 0.2999 0.0620
H22 -0.1070 0.3370 0.1126
H23 -0.0206 0.2013 0.1873

C#CC/N=C/C=C/c1ccncc1:

atom x y z
C1 0.4695 0.2423 -0.2348
C2 0.4328 0.1885 -0.1335
C3 0.3885 0.1212 -0.0114
N4 0.2449 0.1368 0.0070
C5 0.1762 0.0294 0.0057
C6 0.0321 0.0324 0.0235
C7 -0.0410 -0.0803 0.0226
C8 -0.1860 -0.0891 0.0393
C9 -0.2682 0.0216 0.0622
C10 -0.4047 0.0026 0.0766
N11 -0.4650 -0.1165 0.0699
C12 -0.3864 -0.2220 0.0481
C13 -0.2485 -0.2136 0.0325
H14 0.5016 0.2899 -0.3241
H15 0.4185 0.0158 -0.0154
H16 0.4384 0.1670 0.0742
H17 0.2225 -0.0690 -0.0089
H18 -0.0122 0.1301 0.0371
H19 0.0103 -0.1748 0.0079
H20 -0.2273 0.1214 0.0691
H21 -0.4694 0.0875 0.0944
H22 -0.4359 -0.3180 0.0429
H23 -0.1905 -0.3031 0.0149

N#CCCC(=C=O)C(=O)O:

atom x y z
N1 -0.2484 0.1660 0.0973
C2 -0.1950 0.1196 0.0059
C3 -0.1258 0.0558 -0.1059
C4 -0.0626 -0.0771 -0.0626
C5 0.0439 -0.0582 0.0421
C6 0.0234 -0.0899 0.1694
O7 0.0045 -0.1196 0.2790
C8 0.1709 0.0022 0.0049
O9 0.1973 0.0391 -0.1070
O10 0.2569 0.0128 0.1084
H11 -0.0483 0.1228 -0.1427
H12 -0.1971 0.0392 -0.1865
H13 -0.0164 -0.1230 -0.1499
H14 -0.1398 -0.1445 -0.0261
H15 0.3366 0.0546 0.0735